**Calculated geometry and vibrations (gas phase, Å, at the energy minimum)**

C[C@H]1C[C@](C=O)(CN)C[C@@H]2OC[C@@H](OC(=O)c3nnns3)[C@@H]12, C13H18N4O4S:

40
C[C@H]1C[C@](C=O)(CN)C[C@@H]2OC[C@@H](OC(=O)c3nnns3)[C@@H]12 C13H18N4O4S
C 1.976 -0.732 -0.555
N 3.420 0.329 4.950
H -1.407 -1.591 1.993
C -0.579 -1.351 0.017
C -3.482 0.844 -1.464
H 0.353 -0.924 -1.839
H 0.378 1.292 0.222
O 2.242 -0.485 0.847
H -0.472 -0.106 1.819
C 2.504 0.436 -1.393
H -1.139 2.376 -1.371
O -1.914 2.205 1.089
C -1.936 -0.926 -0.576
H -2.986 0.933 -3.448
H -3.148 0.631 1.276
C 3.493 -0.741 1.249
O 1.423 1.358 -1.560
O 4.376 -1.179 0.570
N -3.445 0.294 -2.815
H -0.982 0.988 -2.465
H -2.744 -1.355 0.026
N 4.563 -0.183 4.662
H 2.419 -1.687 -0.826
C -0.519 -1.156 1.532
H -4.292 0.350 -0.923
H -3.686 1.920 -1.442
C -2.410 1.189 0.666
H -4.383 0.164 -3.164
S 2.405 0.331 3.626
C -2.161 0.592 -0.703
H 2.826 0.091 -2.376
H -2.040 -1.341 -1.579
C 0.483 -0.615 -0.794
H -0.476 -2.423 -0.177
C 3.622 -0.391 2.693
H 3.344 0.924 -0.901
N 4.712 -0.601 3.385
C -1.002 1.295 -1.417
C 0.312 0.894 -0.796
H 0.351 -1.649 1.959

Vibrational wavenumbers, cm⁻¹: 22, 27, 35, 62, 71, 88, 100, 109, 132, 142, 164, 200, 210, 215, 237, 255, 262, 281, 296, 303, 349, 364, 384, 410, 420, 440, 473, 487, 530, 560, 605, 631, 660, 661, 692, 746, 755, 776, 804, 830, 843, 853, 878, 879, 902, 911, 928, 935, 965, 983, 995, 1026, 1033, 1046, 1050, 1082, 1097, 1110, 1116, 1129, 1147, 1154, 1158, 1179, 1186, 1215, 1235, 1247, 1260, 1280, 1292, 1301, 1314, 1322, 1349, 1361, 1369, 1373, 1386, 1389, 1394, 1414, 1415, 1425, 1427, 1430, 1477, 1488, 1496, 1507, 1507, 1517, 1518, 1666, 1775, 1813, 2894, 2993, 2997, 3021, 3027, 3032, 3042, 3047, 3054, 3064, 3088, 3102, 3104, 3113, 3125, 3134, 3525, 3608
Zero-point energy: 200.6 kcal/mol
Entropy at 298.15 K (vibrations below 60 cm^-1 counted as 60): 621.6 J/(mol K)
Rotational constants (GHz): 0.545, 0.150, 0.133

C[C@H]1C[C@](C=O)(OC[C@@H]2CCCCO2)C[C@@H]2CCCCC[C@@H]21, C19H32O3:

54
C[C@H]1C[C@](C=O)(OC[C@@H]2CCCCO2)C[C@@H]2CCCCC[C@@H]21 C19H32O3
H -1.535 0.205 -1.933
H 0.085 -2.122 -3.890
H -2.168 3.423 0.782
C 2.621 -3.231 -3.609
C -0.071 -0.099 -0.299
C -1.378 1.485 1.225
H -0.551 3.465 1.428
H 0.640 1.715 0.502
C 0.103 1.145 3.288
C -0.866 -0.861 2.014
O -1.539 -1.723 -1.350
H 3.397 -3.970 -3.799
H -1.345 3.889 4.892
H 0.825 1.686 2.671
C -1.526 2.981 1.547
O 3.307 -2.086 -3.119
H 2.524 -2.631 -5.657
H -2.760 -1.002 0.915
H 2.276 -0.195 -4.800
O 1.066 -0.018 -1.177
H -1.944 0.609 3.087
C 0.177 -1.002 0.897
H -2.337 1.139 0.824
H -0.459 -1.395 2.878
C -0.379 2.041 4.428
H -0.577 1.935 -0.736
C -1.060 0.604 2.441
C 1.639 -1.259 -1.576
H -2.825 -1.555 2.582
C -2.055 3.342 2.936
H 1.161 -0.728 1.290
H 1.955 -3.636 -2.838
H -1.132 1.489 4.998
H 0.932 0.212 -3.739
H 0.860 -2.001 -1.762
C -0.315 1.331 0.138
C 1.609 -0.590 -4.032
C -2.202 -1.527 1.687
H -2.857 2.662 3.236
H 3.140 -0.163 -2.589
H -2.055 -2.548 1.337
H 0.648 0.302 3.721
C 1.829 -2.923 -4.866
H -2.506 4.335 2.881
H 2.303 -1.644 -0.798
H 1.309 -3.824 -5.196
H -0.150 4.017 3.621
C 0.849 -1.787 -4.596
H 0.227 -2.044 0.578
C 2.460 -0.980 -2.829
H 0.450 2.228 5.115
H 0.327 -1.501 -5.510
C -0.959 3.386 4.002
C -1.167 -0.579 -1.243

Vibrational wavenumbers, cm⁻¹: 21, 25, 51, 56, 81, 105, 117, 133, 155, 164, 191, 201, 216, 230, 257, 262, 278, 295, 310, 321, 342, 353, 386, 392, 401, 415, 420, 440, 472, 500, 508, 526, 537, 575, 628, 644, 653, 766, 794, 808, 815, 833, 840, 860, 866, 870, 883, 895, 913, 923, 941, 964, 971, 978, 981, 998, 1003, 1033, 1037, 1043, 1060, 1061, 1074, 1078, 1087, 1095, 1103, 1107, 1123, 1141, 1153, 1156, 1177, 1184, 1194, 1214, 1217, 1232, 1240, 1248, 1271, 1285, 1289, 1295, 1298, 1304, 1318, 1325, 1333, 1338, 1356, 1359, 1363, 1374, 1377, 1381, 1383, 1385, 1389, 1393, 1400, 1400, 1403, 1407, 1414, 1415, 1417, 1424, 1436, 1477, 1480, 1487, 1490, 1492, 1492, 1496, 1501, 1503, 1503, 1508, 1511, 1520, 1536, 1772, 2914, 2996, 3002, 3010, 3012, 3013, 3015, 3017, 3021, 3027, 3028, 3028, 3031, 3034, 3035, 3041, 3041, 3059, 3060, 3063, 3069, 3070, 3072, 3077, 3081, 3086, 3089, 3091, 3097, 3106, 3113, 3126
Zero-point energy: 308.0 kcal/mol
Entropy at 298.15 K (vibrations below 60 cm^-1 counted as 60): 623.6 J/(mol K)
Rotational constants (GHz): 0.678, 0.127, 0.124

C[C@H]1C[C@@](C=O)(OC[C@H]2CCCCO2)C[C@H]2CCCCC[C@@H]21, C19H32O3:

54
C[C@H]1C[C@@](C=O)(OC[C@H]2CCCCO2)C[C@H]2CCCCC[C@@H]21 C19H32O3
H 4.302 4.859 -1.396
H -3.263 -1.955 -1.722
H -2.091 -3.838 1.404
C -1.925 -1.432 -0.095
H -4.505 -4.469 0.893
H -5.263 -2.389 -0.203
H 2.428 1.293 0.116
H 2.419 -3.052 0.294
C -1.379 -0.023 -0.296
C 2.191 4.713 -1.684
C -3.867 -3.966 0.162
C -0.365 0.276 1.937
H -4.222 -2.103 1.172
H 1.283 5.282 -1.443
C 1.629 1.893 0.559
C -1.464 -3.879 -0.681
C -3.328 -1.586 -0.694
C 1.488 -3.286 -0.223
H -0.646 -2.159 -1.642
H -3.792 -0.599 -0.753
H 1.679 1.787 1.649
H 2.472 5.997 0.765
H 1.805 -0.812 0.773
H -2.325 -5.370 0.602
H 1.247 -4.323 -0.004
H 1.671 -3.199 -1.297
C 1.852 3.338 0.189
H 2.272 4.642 -2.766
H -2.099 0.725 0.047
H -4.113 -4.403 -0.811
C 3.302 5.358 0.447
H 1.283 -0.721 -0.911
H -0.634 -4.581 -0.744
C -0.069 0.189 0.444
H 0.146 -2.525 1.261
O 2.052 3.384 -1.214
H -2.012 -3.996 -1.619
H 0.945 3.907 0.439
C -2.403 -4.291 0.458
O 0.149 -0.394 2.799
C -4.233 -2.485 0.147
H 4.206 5.758 0.906
C 0.387 -2.324 0.212
O 0.361 1.497 0.065
H -1.096 1.069 2.188
H 2.858 3.912 2.000
C 3.404 5.390 -1.073
C -0.902 -2.452 -0.614
C 3.044 3.932 0.925
H 3.921 3.310 0.726
H -2.023 -1.593 0.986
H 3.475 6.416 -1.438
C 0.940 -0.897 0.114
H -1.197 0.171 -1.356

Vibrational wavenumbers, cm⁻¹: 15, 28, 43, 50, 55, 82, 103, 119, 145, 161, 175, 196, 214, 230, 247, 258, 275, 301, 319, 322, 332, 345, 377, 380, 400, 428, 451, 453, 459, 471, 483, 505, 535, 548, 589, 613, 658, 782, 797, 824, 826, 837, 848, 852, 870, 881, 886, 889, 918, 943, 951, 968, 975, 976, 980, 986, 1009, 1019, 1040, 1062, 1073, 1075, 1086, 1104, 1109, 1116, 1120, 1126, 1135, 1137, 1147, 1153, 1168, 1178, 1194, 1207, 1225, 1235, 1243, 1258, 1274, 1276, 1277, 1296, 1301, 1308, 1312, 1320, 1324, 1327, 1336, 1357, 1362, 1367, 1369, 1380, 1387, 1388, 1389, 1393, 1394, 1400, 1401, 1404, 1409, 1413, 1414, 1418, 1449, 1478, 1479, 1487, 1488, 1491, 1494, 1497, 1499, 1502, 1504, 1508, 1509, 1512, 1525, 1777, 2911, 2969, 2972, 2980, 2985, 3000, 3013, 3014, 3017, 3019, 3023, 3025, 3026, 3027, 3029, 3033, 3037, 3038, 3060, 3061, 3061, 3066, 3072, 3076, 3081, 3084, 3086, 3091, 3095, 3100, 3108, 3124
Zero-point energy: 307.4 kcal/mol
Entropy at 298.15 K (vibrations below 60 cm^-1 counted as 60): 633.8 J/(mol K)
Rotational constants (GHz): 0.664, 0.115, 0.111

C[C@H]1C[C@@](C=O)(OC[C@H]2CCCCO2)C[C@@H]2CCCCC[C@H]21, C19H32O3:

54
C[C@H]1C[C@@](C=O)(OC[C@H]2CCCCO2)C[C@@H]2CCCCC[C@H]21 C19H32O3
H -3.081 -4.762 0.113
H 2.352 1.010 -0.411
C -3.672 -3.967 0.586
O -2.203 1.261 -0.117
H 3.134 4.255 -2.758
H -2.361 -0.582 -0.926
H -1.578 -0.927 1.744
C -4.184 -4.433 1.937
H -0.125 -1.811 2.243
C 2.030 2.654 0.906
C 1.494 1.603 -0.068
H -4.839 -3.661 2.348
H 4.077 2.365 0.362
C -1.740 0.197 -0.448
H 0.936 3.551 -2.908
H 2.104 2.189 1.893
H 1.805 1.787 -3.949
H 2.908 5.071 -0.402
H 4.489 4.443 -0.818
H -1.209 -3.643 3.502
H 0.955 4.302 -1.342
C 2.869 3.583 -1.940
H 3.810 3.736 1.416
H -0.374 1.279 -2.871
H -4.488 -3.702 -0.083
C -3.011 -4.674 2.880
C 1.343 3.446 -1.900
C -2.109 -3.444 2.918
C 1.658 0.883 -3.360
H 3.345 2.627 -2.165
H 1.326 -0.804 -1.487
H -0.163 1.285 1.258
H -0.235 2.438 -0.929
H 1.301 3.465 1.008
C 0.544 1.035 -2.327
C -1.720 -3.033 1.506
H -2.432 -5.530 2.521
C -0.289 -0.242 -0.261
H 1.416 0.071 -4.047
H -4.778 -5.340 1.811
H 2.605 0.632 -2.879
O -0.347 -1.591 0.199
H -3.363 -4.924 3.881
C 0.355 -0.325 -1.638
C 3.450 4.152 -0.648
C 0.760 2.165 -1.290
O -2.874 -2.801 0.713
H 1.082 0.036 1.358
H -1.124 -3.831 1.040
C 0.522 0.670 0.668
H -0.227 -1.001 -2.267
H -2.636 -2.611 3.390
C 3.406 3.210 0.548
C -0.915 -1.759 1.487

Vibrational wavenumbers, cm⁻¹: 14, 32, 46, 52, 78, 94, 101, 115, 155, 170, 197, 206, 223, 246, 252, 270, 291, 304, 308, 318, 336, 341, 348, 378, 403, 430, 452, 460, 467, 481, 496, 508, 537, 579, 599, 611, 646, 752, 785, 812, 822, 827, 844, 854, 869, 878, 886, 891, 916, 921, 954, 960, 973, 976, 984, 1003, 1009, 1019, 1034, 1049, 1063, 1073, 1084, 1092, 1109, 1115, 1120, 1137, 1144, 1146, 1151, 1164, 1177, 1185, 1197, 1207, 1217, 1234, 1242, 1257, 1263, 1280, 1287, 1297, 1305, 1311, 1316, 1320, 1328, 1330, 1350, 1359, 1361, 1367, 1370, 1380, 1386, 1388, 1389, 1393, 1394, 1397, 1401, 1405, 1409, 1416, 1418, 1429, 1443, 1473, 1479, 1487, 1487, 1489, 1492, 1496, 1499, 1499, 1505, 1509, 1509, 1512, 1517, 1774, 2951, 2974, 2982, 2991, 3008, 3010, 3010, 3012, 3014, 3021, 3024, 3029, 3030, 3033, 3033, 3035, 3038, 3040, 3051, 3056, 3057, 3061, 3066, 3080, 3081, 3082, 3084, 3087, 3092, 3099, 3108, 3119
Zero-point energy: 307.7 kcal/mol
Entropy at 298.15 K (vibrations below 60 cm^-1 counted as 60): 626.8 J/(mol K)
Rotational constants (GHz): 0.727, 0.119, 0.112

C[C@@H]1C[C@H](C=O)C1, C6H10O:

17
C[C@@H]1C[C@H](C=O)C1 C6H10O
C 0.398 -0.070 -1.017
H 0.989 0.275 -1.862
C 1.155 -0.543 0.260
H 2.128 -0.052 0.323
H 0.401 0.683 1.999
H -0.307 -0.831 -1.352
H -2.347 0.336 -0.378
H -0.703 -0.560 1.374
C 1.339 -2.020 0.386
H 0.264 1.911 -0.150
O 0.710 -2.727 1.137
H -1.920 1.735 -1.366
C 0.078 0.152 1.107
H 2.087 -2.463 -0.298
C -1.774 1.264 -0.394
H -2.188 1.927 0.366
C -0.312 0.984 -0.136

Vibrational wavenumbers, cm⁻¹: 66, 98, 203, 246, 300, 342, 407, 550, 674, 783, 811, 891, 908, 948, 956, 972, 1016, 1104, 1140, 1155, 1158, 1232, 1236, 1254, 1268, 1295, 1369, 1390, 1416, 1420, 1483, 1502, 1503, 1510, 1773, 2910, 3029, 3050, 3055, 3064, 3069, 3105, 3107, 3126, 3133
Zero-point energy: 93.0 kcal/mol
Entropy at 298.15 K (vibrations below 60 cm^-1 counted as 60): 355.3 J/(mol K)
Rotational constants (GHz): 5.950, 1.587, 1.492

C[C@H]1C[C@H](C=O)C[C@](C)(NO)[C@@H]1N(B(O)O)C(=O)c1nc[nH]n1, C12H20BN5O5:

43
C[C@H]1C[C@H](C=O)C[C@](C)(NO)[C@@H]1N(B(O)O)C(=O)c1nc[nH]n1 C12H20BN5O5
H -1.453 0.833 -3.181
N 0.161 1.735 -1.293
C -0.726 0.566 -1.172
H 1.501 -2.863 -0.236
H -1.936 1.297 0.476
H 0.807 -2.159 -2.528
N -0.017 1.494 5.055
H -2.608 1.604 -1.128
C 0.005 -0.570 -0.417
C -1.264 1.155 4.686
H 0.522 2.025 -0.393
C -0.915 0.074 -2.612
H -0.212 2.943 -2.693
O -1.725 -2.252 1.099
H -0.578 -1.460 -0.656
C 0.057 0.813 3.103
H 2.277 -1.271 -2.884
H 3.067 -2.183 -0.677
H 2.292 -1.691 0.827
H 0.311 1.868 5.927
N 0.849 1.291 4.045
H -2.661 -0.029 -0.432
O 1.404 1.240 1.230
H -2.036 -3.045 1.535
C 0.453 -0.172 -3.248
H -1.515 -0.838 -2.622
B -0.732 -1.589 1.762
N -1.259 0.712 3.449
H -0.788 -2.570 3.469
C 2.108 -1.953 -0.214
C 1.415 -0.824 -0.962
H -2.121 1.254 5.330
C 1.279 -1.175 -2.446
H 2.211 1.194 -3.033
O 0.729 2.070 -4.078
C 1.182 1.147 -3.425
N -0.083 -0.493 1.060
H 0.304 -0.557 -4.261
C 0.556 0.521 1.727
H 2.008 0.082 -0.855
O -0.565 2.846 -1.793
O -0.240 -1.955 2.982
C -2.066 0.882 -0.523

Vibrational wavenumbers, cm⁻¹: 30, 33, 46, 57, 78, 106, 126, 134, 141, 152, 171, 183, 211, 230, 235, 252, 264, 276, 297, 303, 318, 334, 361, 368, 375, 393, 398, 406, 425, 458, 497, 499, 526, 567, 575, 584, 602, 637, 649, 666, 683, 712, 726, 790, 819, 846, 862, 869, 895, 898, 904, 941, 959, 967, 978, 992, 998, 999, 1008, 1035, 1047, 1055, 1078, 1096, 1108, 1115, 1128, 1159, 1168, 1176, 1209, 1216, 1251, 1265, 1282, 1292, 1310, 1330, 1341, 1351, 1358, 1364, 1384, 1401, 1410, 1412, 1419, 1421, 1426, 1445, 1468, 1480, 1485, 1492, 1496, 1499, 1505, 1508, 1508, 1530, 1554, 1724, 1733, 2952, 3009, 3018, 3034, 3042, 3050, 3055, 3071, 3089, 3103, 3112, 3115, 3119, 3144, 3270, 3533, 3615, 3672, 3892, 3899
Zero-point energy: 219.6 kcal/mol
Entropy at 298.15 K (vibrations below 60 cm^-1 counted as 60): 635.5 J/(mol K)
Rotational constants (GHz): 0.483, 0.186, 0.167